Bond dissociation enthalpy by substituent, calculated (isolated molecules, 298.15 K, machine-learned potential, ±2 kJ/mol)

substituent: molecule, product, bond dissociation enthalpy (kJ/mol)
4-methoxyphenyl: COc1ccc(CC(=O)NCC2CC2)cc1, COc1ccc(CC(=O)[N]CC2CC2)cc1 + [H], 448.4
mercapto: O=C(CS)NCC1CC1, O=C(CS)[N]CC1CC1 + [H], 456.3
nitro: O=C(C[N+](=O)[O-])NCC1CC1, O=C(C[N+](=O)[O-])[N]CC1CC1 + [H], 458.7
methylthio: CSCC(=O)NCC1CC1, CSCC(=O)[N]CC1CC1 + [H], 456.6
trifluoromethyl: O=C(CC(F)(F)F)NCC1CC1, O=C(CC(F)(F)F)[N]CC1CC1 + [H], 453.8
hydroxy: O=C(CO)NCC1CC1, O=C(CO)[N]CC1CC1 + [H], 452.5
methylsulfonyl: CS(=O)(=O)CC(=O)NCC1CC1, CS(=O)(=O)CC(=O)[N]CC1CC1 + [H], 463.3
dimethylamino: CN(C)CC(=O)NCC1CC1, CN(C)CC(=O)[N]CC1CC1 + [H], 465.9
ethynyl: C#CCC(=O)NCC1CC1, C#CCC(=O)[N]CC1CC1 + [H], 459.6
methoxycarbonyl: COC(=O)CC(=O)NCC1CC1, COC(=O)CC(=O)[N]CC1CC1 + [H], 460.5
carbamoyl: NC(=O)CC(=O)NCC1CC1, NC(=O)CC(=O)[N]CC1CC1 + [H], 454.4
isopropyl: CC(C)CC(=O)NCC1CC1, CC(C)CC(=O)[N]CC1CC1 + [H], 452.9
methyl: CCC(=O)NCC1CC1, CCC(=O)[N]CC1CC1 + [H], 447.9
vinyl: C=CCC(=O)NCC1CC1, C=CCC(=O)[N]CC1CC1 + [H], 449.5
acetyl: CC(=O)CC(=O)NCC1CC1, CC(=O)CC(=O)[N]CC1CC1 + [H], 461.7
benzyl: O=C(CCc1ccccc1)NCC1CC1, O=C(CCc1ccccc1)[N]CC1CC1 + [H], 453.1
amino: NCC(=O)NCC1CC1, NCC(=O)[N]CC1CC1 + [H], 456.2
cyano: N#CCC(=O)NCC1CC1, N#CCC(=O)[N]CC1CC1 + [H], 458.2
cyclopropyl: O=C(CC1CC1)NCC1CC1, O=C(CC1CC1)[N]CC1CC1 + [H], 452.0
hydroxymethyl: O=C(CCO)NCC1CC1, O=C(CCO)[N]CC1CC1 + [H], 453.8
diazomethyl: [N-]=[N+]=CCC(=O)NCC1CC1, [N-]=[N+]=CCC(=O)[N]CC1CC1 + [H], 448.0
fluoro: O=C(CF)NCC1CC1, O=C(CF)[N]CC1CC1 + [H], 467.2
ethyl: CCCC(=O)NCC1CC1, CCCC(=O)[N]CC1CC1 + [H], 451.4
methoxy: COCC(=O)NCC1CC1, COCC(=O)[N]CC1CC1 + [H], 464.2
chloro: O=C(CCl)NCC1CC1, O=C(CCl)[N]CC1CC1 + [H], 460.8
isopropenyl: C=C(C)CC(=O)NCC1CC1, C=C(C)CC(=O)[N]CC1CC1 + [H], 454.9
acetamido: CC(=O)NCC(=O)NCC1CC1, CC(=O)NCC(=O)[N]CC1CC1 + [H], 457.4
tert-butyl: CC(C)(C)CC(=O)NCC1CC1, CC(C)(C)CC(=O)[N]CC1CC1 + [H], 452.5
carboxy: O=C(O)CC(=O)NCC1CC1, O=C(O)CC(=O)[N]CC1CC1 + [H], 461.1
formyl: O=CCC(=O)NCC1CC1, O=CCC(=O)[N]CC1CC1 + [H], 458.7
phenyl: O=C(Cc1ccccc1)NCC1CC1, O=C(Cc1ccccc1)[N]CC1CC1 + [H], 448.4
bromo: O=C(CBr)NCC1CC1, O=C(CBr)[N]CC1CC1 + [H], 457.7
aminomethyl: NCCC(=O)NCC1CC1, NCCC(=O)[N]CC1CC1 + [H], 453.0
H: CC(=O)NCC1CC1, CC(=O)[N]CC1CC1 + [H], 449.2
acetoxy: CC(=O)OCC(=O)NCC1CC1, CC(=O)OCC(=O)[N]CC1CC1 + [H], 451.9

methoxy: COCC(C)CCO, C[CH]COC + [CH2]CO, 379.4
methoxycarbonyl: COC(=O)CC(C)CCO, C[CH]CC(=O)OC + [CH2]CO, 379.7
fluoro: CC(CF)CCO, C[CH]CF + [CH2]CO, 372.1
dimethylamino: CC(CCO)CN(C)C, C[CH]CN(C)C + [CH2]CO, 381.3
tert-butyl: CC(CCO)CC(C)(C)C, C[CH]CC(C)(C)C + [CH2]CO, 358.6
hydroxymethyl: CC(CCO)CCO, C[CH]CCO + [CH2]CO, 367.0
carboxy: CC(CCO)CC(=O)O, C[CH]CC(=O)O + [CH2]CO, 370.9
ethynyl: C#CCC(C)CCO, C#CC[CH]C + [CH2]CO, 374.4
acetamido: CC(=O)NCC(C)CCO, C[CH]CNC(C)=O + [CH2]CO, 384.7
acetoxy: CC(=O)OCC(C)CCO, C[CH]COC(C)=O + [CH2]CO, 376.7
acetyl: CC(=O)CC(C)CCO, C[CH]CC(C)=O + [CH2]CO, 378.5
aminomethyl: CC(CCN)CCO, C[CH]CCN + [CH2]CO, 372.1
cyclopropyl: CC(CCO)CC1CC1, C[CH]CC1CC1 + [CH2]CO, 365.4
chloro: CC(CCl)CCO, C[CH]CCl + [CH2]CO, 366.2
methylsulfonyl: CC(CCO)CS(C)(=O)=O, C[CH]CS(C)(=O)=O + [CH2]CO, 370.0
cyano: CC(CC#N)CCO, C[CH]CC#N + [CH2]CO, 378.3
formyl: CC(CC=O)CCO, C[CH]CC=O + [CH2]CO, 375.9
vinyl: C=CCC(C)CCO, C=CC[CH]C + [CH2]CO, 368.5
ethyl: CCCC(C)CCO, C[CH]CCC + [CH2]CO, 363.6
methylthio: CSCC(C)CCO, C[CH]CSC + [CH2]CO, 366.3
amino: CC(CN)CCO, C[CH]CN + [CH2]CO, 382.1
mercapto: CC(CS)CCO, C[CH]CS + [CH2]CO, 363.0
trifluoromethyl: CC(CCO)CC(F)(F)F, C[CH]CC(F)(F)F + [CH2]CO, 364.3
benzyl: CC(CCO)CCc1ccccc1, C[CH]CCc1ccccc1 + [CH2]CO, 367.8
methyl: CCC(C)CCO, C[CH]CC + [CH2]CO, 363.3
isopropyl: CC(C)CC(C)CCO, C[CH]CC(C)C + [CH2]CO, 363.2
hydroxy: CC(CO)CCO, C[CH]CO + [CH2]CO, 375.3
nitro: CC(CCO)C[N+](=O)[O-], C[CH]C[N+](=O)[O-] + [CH2]CO, 371.0
carbamoyl: CC(CCO)CC(N)=O, C[CH]CC(N)=O + [CH2]CO, 381.5
phenyl: CC(CCO)Cc1ccccc1, C[CH]Cc1ccccc1 + [CH2]CO, 369.4
bromo: CC(CBr)CCO, C[CH]CBr + [CH2]CO, 356.8
H: CC(C)CCO, C[CH]C + [CH2]CO, 365.3

carbamoyl: C=NOC(=O)CC(N)=O, C=NO[C]=O + [CH2]C(N)=O, 370.4
4-(trifluoromethyl)phenyl: C=NOC(=O)Cc1ccc(C(F)(F)F)cc1, C=NO[C]=O + [CH2]c1ccc(C(F)(F)F)cc1, 326.6
2-furyl: C=NOC(=O)Cc1ccco1, C=NO[C]=O + [CH2]c1ccco1, 309.9
4-cyanophenyl: C=NOC(=O)Cc1ccc(C#N)cc1, C=NO[C]=O + [CH2]c1ccc(C#N)cc1, 323.5
difluoromethyl: C=NOC(=O)CC(F)F, C=NO[C]=O + [CH2]C(F)F, 383.8
methoxycarbonyl: C=NOC(=O)CC(=O)OC, C=NO[C]=O + [CH2]C(=O)OC, 357.4
ethyl: C=NOC(=O)CCC, C=NO[C]=O + [CH2]CC, 383.3
H: C=NOC(C)=O, C=NO[C]=O + [CH3], 386.1
propargyl: C#CCCC(=O)ON=C, C#CC[CH2] + C=NO[C]=O, 386.1
vinyl: C=CCC(=O)ON=C, [CH2]C=C + C=NO[C]=O, 318.3
hydroxymethyl: C=NOC(=O)CCO, C=NO[C]=O + [CH2]CO, 392.7
4-methoxyphenyl: C=NOC(=O)Cc1ccc(OC)cc1, C=NO[C]=O + [CH2]c1ccc(OC)cc1, 326.6
propynyl: C=NOC(=O)CC#CC, C=NO[C]=O + [CH2]C#CC, 323.5
4-pyridyl: C=NOC(=O)Cc1ccncc1, C=NO[C]=O + [CH2]c1ccncc1, 329.5
methyl: C=NOC(=O)CC, C=NO[C]=O + [CH2]C, 382.3
cyano: C=NOC(=O)CC#N, C=NO[C]=O + [CH2]C#N, 335.3
acetoxy: C=NOC(=O)COC(C)=O, C=NO[C]=O + [CH2]OC(C)=O, 371.2
ethynyl: C#CCC(=O)ON=C, C#C[CH2] + C=NO[C]=O, 323.6
fluoro: C=NOC(=O)CF, C=NO[C]=O + [CH2]F, 371.4
methoxymethyl: C=NOC(=O)CCOC, C=NO[C]=O + [CH2]COC, 384.5
cyclopropyl: C=NOC(=O)CC1CC1, C=NO[C]=O + [CH2]C1CC1, 369.4
bromo: C=NOC(=O)CBr, C=NO[C]=O + [CH2]Br, 362.3
trifluoromethoxy: C=NOC(=O)COC(F)(F)F, C=NO[C]=O + [CH2]OC(F)(F)F, 364.7
acetyl: C=NOC(=O)CC(C)=O, C=NO[C]=O + [CH2]C(C)=O, 352.7
nitro: C=NOC(=O)C[N+](=O)[O-], C=NO[C]=O + [CH2][N+](=O)[O-], 359.4
formyl: C=NOC(=O)CC=O, C=NO[C]=O + [CH2]C=O, 344.0
fluoromethyl: C=NOC(=O)CCF, C=NO[C]=O + [CH2]CF, 383.4
4-nitrophenyl: C=NOC(=O)Cc1ccc([N+](=O)[O-])cc1, C=NO[C]=O + [CH2]c1ccc([N+](=O)[O-])cc1, 323.6
4-fluorophenyl: C=NOC(=O)Cc1ccc(F)cc1, C=NO[C]=O + [CH2]c1ccc(F)cc1, 327.7
isopropenyl: C=NOC(=O)CC(=C)C, C=NO[C]=O + [CH2]C(=C)C, 324.7
chloro: C=NOC(=O)CCl, C=NO[C]=O + [CH2]Cl, 356.7
aminomethyl: C=NOC(=O)CCN, C=NO[C]=O + [CH2]CN, 389.8
cyclobutyl: C=NOC(=O)CC1CCC1, C=NO[C]=O + [CH2]C1CCC1, 380.3
carboxy: C=NOC(=O)CC(=O)O, C=NO[C]=O + [CH2]C(=O)O, 355.9
chloromethyl: C=NOC(=O)CCCl, C=NO[C]=O + [CH2]CCl, 379.2
2-hydroxyethyl: C=NOC(=O)CCCO, C=NO[C]=O + [CH2]CCO, 388.7
2-oxopropyl: C=NOC(=O)CCC(C)=O, C=NO[C]=O + [CH2]CC(C)=O, 388.8
phenoxy: C=NOC(=O)COc1ccccc1, C=NO[C]=O + [CH2]Oc1ccccc1, 358.5
dihydroxyboryl: C=NOC(=O)CB(O)O, C=NO[C]=O + [CH2]B(O)O, 385.7
4-aminophenyl: C=NOC(=O)Cc1ccc(N)cc1, C=NO[C]=O + [CH2]c1ccc(N)cc1, 324.4